# Computed conformers (gas phase, atoms numbered as in the SMILES, hydrogens last, machine-learned potential, ±0.1 kcal/mol)

## CO[C@@H]1CCC[C@@H]1N=[N+]=[N-]

{"conformer": "1", "shape": "C1-O2-C3-C4 -166°; C6-C7-N8-N9 174°", "delta_e_kcal_per_mol": 0.00}
{"conformer": "2", "shape": "C1-O2-C3-C4 -81°; C6-C7-N8-N9 -47°", "delta_e_kcal_per_mol": 0.14}
{"conformer": "3", "shape": "C1-O2-C3-C4 -168°; C6-C7-N8-N9 -60°", "delta_e_kcal_per_mol": 1.03}
{"conformer": "4", "shape": "C1-O2-C3-C4 -155°; C6-C7-N8-N9 60°", "delta_e_kcal_per_mol": 1.65}
{"conformer": "5", "shape": "C1-O2-C3-C4 -83°; C6-C7-N8-N9 64°", "delta_e_kcal_per_mol": 2.19}

## CO[C@@H]1CCC[C@H]1N=[N+]=[N-]

{"conformer": "1", "shape": "C1-O2-C3-C4 -74°; C6-C7-N8-N9 -169°", "delta_e_kcal_per_mol": 0.00}
{"conformer": "2", "shape": "C1-O2-C3-C4 -72°; C6-C7-N8-N9 -165°", "delta_e_kcal_per_mol": 0.03}
{"conformer": "3", "shape": "C1-O2-C3-C4 -173°; C6-C7-N8-N9 61°", "delta_e_kcal_per_mol": 0.22}
{"conformer": "4", "shape": "C1-O2-C3-C4 68°; C6-C7-N8-N9 -166°", "delta_e_kcal_per_mol": 2.79}
{"conformer": "5", "shape": "C1-O2-C3-C4 75°; C6-C7-N8-N9 65°", "delta_e_kcal_per_mol": 3.23}

## c1ccc(CO[C@@H]2CCC[C@@H]3CNC[C@@H]3C2)cc1

{"conformer": "1", "shape": "C3-C4-C5-O6 -41°; C4-C5-O6-C7 -70°; C5-O6-C7-C8 -83°", "delta_e_kcal_per_mol": 0.00}
{"conformer": "2", "shape": "C3-C4-C5-O6 35°; C4-C5-O6-C7 71°; C5-O6-C7-C8 -155°", "delta_e_kcal_per_mol": 0.82}
{"conformer": "3", "shape": "C3-C4-C5-O6 4°; C4-C5-O6-C7 -172°; C5-O6-C7-C8 -76°", "delta_e_kcal_per_mol": 0.94}
{"conformer": "4", "shape": "C3-C4-C5-O6 45°; C4-C5-O6-C7 67°; C5-O6-C7-C8 -157°", "delta_e_kcal_per_mol": 0.98}

## c1ccc(CO[C@@H]2CCC[C@@H]3CNC[C@H]3C2)cc1

{"conformer": "1", "shape": "C3-C4-C5-O6 139°; C4-C5-O6-C7 -70°; C5-O6-C7-C8 -84°", "delta_e_kcal_per_mol": 0.00}
{"conformer": "2", "shape": "C3-C4-C5-O6 49°; C4-C5-O6-C7 59°; C5-O6-C7-C8 -174°", "delta_e_kcal_per_mol": 0.27}
{"conformer": "3", "shape": "C3-C4-C5-O6 42°; C4-C5-O6-C7 69°; C5-O6-C7-C8 -152°", "delta_e_kcal_per_mol": 0.49}
{"conformer": "4", "shape": "C3-C4-C5-O6 148°; C4-C5-O6-C7 -97°; C5-O6-C7-C8 -170°", "delta_e_kcal_per_mol": 0.59}
{"conformer": "5", "shape": "C3-C4-C5-O6 54°; C4-C5-O6-C7 63°; C5-O6-C7-C8 -171°", "delta_e_kcal_per_mol": 1.35}

## CC/C=C/C=C/C=C/B(O)O

{"conformer": "1", "shape": "C1-C2-C3-C4 120°; C3-C4-C5-C6 -180°; C5-C6-C7-C8 180°; C7-C8-B9-O10 179°; C8-B9-O10-H23 0°", "delta_e_kcal_per_mol": 0.00}
{"conformer": "2", "shape": "C1-C2-C3-C4 -118°; C3-C4-C5-C6 -180°; C5-C6-C7-C8 180°; C7-C8-B9-O10 0°; C8-B9-O10-H23 180°", "delta_e_kcal_per_mol": 2.59}
{"conformer": "3", "shape": "C1-C2-C3-C4 120°; C3-C4-C5-C6 180°; C5-C6-C7-C8 -18°; C7-C8-B9-O10 -177°; C8-B9-O10-H23 0°", "delta_e_kcal_per_mol": 3.22}

## CC/C=C/C=C\C=C/B(O)O

{"conformer": "1", "shape": "C1-C2-C3-C4 119°; C3-C4-C5-C6 -179°; C5-C6-C7-C8 179°; C7-C8-B9-O10 2°; C8-B9-O10-H23 180°", "delta_e_kcal_per_mol": 0.00}
{"conformer": "2", "shape": "C1-C2-C3-C4 120°; C3-C4-C5-C6 -179°; C5-C6-C7-C8 172°; C7-C8-B9-O10 -33°; C8-B9-O10-H23 -4°", "delta_e_kcal_per_mol": 0.72}
{"conformer": "3", "shape": "C1-C2-C3-C4 120°; C3-C4-C5-C6 -179°; C5-C6-C7-C8 173°; C7-C8-B9-O10 -41°; C8-B9-O10-H23 -4°", "delta_e_kcal_per_mol": 2.43}